Tautomeric equilibria, computed (isolated molecules, 298.15 K, ±0.5 kcal/mol):

| tautomer A | tautomer B | ΔH (A to B) (kcal/mol) | ΔG (A to B) (kcal/mol) |
| --- | --- | --- | --- |
| CS(=O)(=O)CC(=CO)S(C)(=O)=O | CS(=O)(=O)CC(C=O)S(C)(=O)=O | 2.5 | 1.4 |